Proton affinities, computed (gas phase, 298.15 K, from a machine-learned potential, ±0.5 kcal/mol)

**CC1CCN(F)C1**

ion formed,atom,proton affinity (kcal/mol)
CC1CC[NH+](F)C1,N,209.9

**Fc1nnn(C(F)F)n1**

ion formed,atom,proton affinity (kcal/mol)
Fc1nn(C(F)F)n[nH+]1,N,186.4
Fc1n[nH+]n(C(F)F)n1,N,175.2
Fc1nnn(C(F)F)[nH+]1,N,173.7